Bond dissociation enthalpies (computed, isolated molecules, 298.15 K, ±2 kJ/mol)

**CC(=O)OCC(O)CN(C)C**

bond,radicals formed,bond dissociation enthalpy (kJ/mol)
C-C,[CH3] + CN(C)CC(O)CO[C]=O,394
C-O,C[C]=O + CN(C)CC(O)C[O],415
C-O,CC([O])=O + [CH2]C(O)CN(C)C,372
C-C,[CH2]OC(C)=O + CN(C)C[CH]O,353
C-O,CC(=O)OC[CH]CN(C)C + [OH],407
C-C,CC(=O)OC[CH]O + [CH2]N(C)C,315
C-N,[CH2]C(O)COC(C)=O + C[N]C,339
C-N,C[N]CC(O)COC(C)=O + [CH3],328
C-H,[CH2]C(=O)OCC(O)CN(C)C + [H],412
C-H,CC(=O)O[CH]C(O)CN(C)C + [H],415
C-H,CC(=O)OC[C](O)CN(C)C + [H],383
O-H,CC(=O)OCC([O])CN(C)C + [H],442
C-H,CC(=O)OCC(O)[CH]N(C)C + [H],392
C-H,[CH2]N(C)CC(O)COC(C)=O + [H],392

**CCC(N)C(=O)NCc1ccccc1**

bond,radicals formed,bond dissociation enthalpy (kJ/mol)
C-C,[CH3] + [CH2]C(N)C(=O)NCc1ccccc1,378
C-C,[CH2]C + N[CH]C(=O)NCc1ccccc1,325
C-N,CC[CH]C(=O)NCc1ccccc1 + [NH2],348
C-C,CC[CH]N + O=[C]NCc1ccccc1,351
C-N,CCC(N)[C]=O + [NH]Cc1ccccc1,414
C-N,CCC(N)C([NH])=O + [CH2]c1ccccc1,360
C-C,[CH2]NC(=O)C(N)CC + [c]1ccccc1,402
C-H,[CH2]CC(N)C(=O)NCc1ccccc1 + [H],426
C-H,C[CH]C(N)C(=O)NCc1ccccc1 + [H],412
C-H,CC[C](N)C(=O)NCc1ccccc1 + [H],349
N-H,CCC([NH])C(=O)NCc1ccccc1 + [H],419
N-H,CCC(N)C(=O)[N]Cc1ccccc1 + [H],458
C-H,CCC(N)C(=O)N[CH]c1ccccc1 + [H],344
C-H,CCC(N)C(=O)NCc1[c]cccc1 + [H],473
C-H,CCC(N)C(=O)NCc1c[c]ccc1 + [H],471
C-H,CCC(N)C(=O)NCc1cc[c]cc1 + [H],472

**O=C1CCC1[N+](=O)[O-]**

bond,radicals formed,bond dissociation enthalpy (kJ/mol)
C-H,O=C1[CH]CC1[N+](=O)[O-] + [H],389
C-H,O=C1C[CH]C1[N+](=O)[O-] + [H],424
C-H,O=C1CC[C]1[N+](=O)[O-] + [H],395
C-N,O=C1[CH]CC1 + O=[N+][O-],213

**N#CC(N)CCCO**

bond,radicals formed,bond dissociation enthalpy (kJ/mol)
C-C,[C]#N + N[CH]CCCO,470
C-N,N#C[CH]CCCO + [NH2],327
C-C,N#C[CH]N + [CH2]CCO,317
C-C,[CH2]C(N)C#N + [CH2]CO,387
C-C,[CH2]CC(N)C#N + [CH2]O,366
C-O,[CH2]CCC(N)C#N + [OH],399
C-H,N#C[C](N)CCCO + [H],349
N-H,N#CC([NH])CCCO + [H],430
C-H,N#CC(N)[CH]CCO + [H],412
C-H,N#CC(N)C[CH]CO + [H],414
C-H,N#CC(N)CC[CH]O + [H],398
O-H,N#CC(N)CCC[O] + [H],444